Bonds broken and formed, computed (gas phase, 298.15 K, bond dissociation enthalpies in kJ/mol, ±2 kJ/mol):

CC(CCCO)S(C)(=O)=O + OO → CS(=O)(=O)C(O)CCCO + CO: ΔH -200.6 kJ/mol
  broken: C-C in CC(CCCO)S(C)(=O)=O 368.5, O-O in OO 209.5
  formed: C-O in CS(=O)(=O)C(O)CCCO 394.5, C-O in CO 384.1